# Conformers, computed (gas phase, atoms numbered as in the SMILES, hydrogens last, machine-learned potential, ±0.1 kcal/mol)

## O[C@H]([C@H](O)CC1CC1)[C@@H]1CO1

conformer	shape	energy above the lowest (kcal/mol)
1	H12-O1-C2-C3 161°; O1-C2-C3-O4 -177°; C2-C3-O4-H15 -166°; C2-C3-C5-C6 180°; C3-C5-C6-C7 -88°; hydrogen bond O1-H···O11 2.14 Å	0.00
2	H12-O1-C2-C3 161°; O1-C2-C3-O4 -54°; C2-C3-O4-H15 49°; C2-C3-C5-C6 -60°; C3-C5-C6-C7 -78°; hydrogen bond O1-H···O11 2.13 Å; hydrogen bond O4-H···O1 2.21 Å	0.09
3	H12-O1-C2-C3 162°; O1-C2-C3-O4 178°; C2-C3-O4-H15 -83°; C2-C3-C5-C6 61°; C3-C5-C6-C7 154°; hydrogen bond O1-H···O11 2.16 Å	0.62
4	H12-O1-C2-C3 162°; O1-C2-C3-O4 -178°; C2-C3-O4-H15 178°; C2-C3-C5-C6 -180°; C3-C5-C6-C7 148°; hydrogen bond O1-H···O11 2.15 Å	0.75
5	H12-O1-C2-C3 177°; O1-C2-C3-O4 60°; C2-C3-O4-H15 -49°; C2-C3-C5-C6 -177°; C3-C5-C6-C7 85°; hydrogen bond O4-H···O1 2.27 Å	0.82

## O[C@H]([C@H]1CO1)[C@H](O)CC1CC1

conformer	shape	energy above the lowest (kcal/mol)
1	H12-O1-C2-C3 -38°; O1-C2-C3-C4 -33°; O1-C2-C6-O7 59°; C2-C6-O7-H18 -53°; C2-C6-C8-C9 -63°; hydrogen bond O1-H···O5 2.16 Å	0.00
2	H12-O1-C2-C3 -44°; O1-C2-C3-C4 -34°; O1-C2-C6-O7 -56°; C2-C6-O7-H18 47°; C2-C6-C8-C9 -179°; hydrogen bond O1-H···O5 2.19 Å; hydrogen bond O7-H···O1 2.20 Å	0.06
3	H12-O1-C2-C3 -39°; O1-C2-C3-C4 -33°; O1-C2-C6-O7 56°; C2-C6-O7-H18 -50°; C2-C6-C8-C9 -176°; hydrogen bond O1-H···O5 2.16 Å; hydrogen bond O7-H···O1 2.25 Å	0.23
4	H12-O1-C2-C3 -39°; O1-C2-C3-C4 -33°; O1-C2-C6-O7 57°; C2-C6-O7-H18 -53°; C2-C6-C8-C9 -64°; hydrogen bond O1-H···O5 2.17 Å	0.33
5	H12-O1-C2-C3 -42°; O1-C2-C3-C4 -36°; O1-C2-C6-O7 -55°; C2-C6-O7-H18 46°; C2-C6-C8-C9 -174°; hydrogen bond O1-H···O5 2.16 Å; hydrogen bond O7-H···O1 2.17 Å	1.00

## O[C@@H]([C@H]1CO1)[C@H](O)CC1CC1

conformer	shape	energy above the lowest (kcal/mol)
1	H12-O1-C2-C3 -95°; O1-C2-C3-C4 -5°; O1-C2-C6-O7 -48°; C2-C6-O7-H18 -57°; C2-C6-C8-C9 -171°; hydrogen bond O1-H···O7 2.08 Å; hydrogen bond O7-H···O5 2.07 Å	0.00
2	H12-O1-C2-C3 -40°; O1-C2-C3-C4 -34°; O1-C2-C6-O7 59°; C2-C6-O7-H18 -48°; C2-C6-C8-C9 -176°; hydrogen bond O1-H···O5 2.17 Å	0.62
3	H12-O1-C2-C3 50°; O1-C2-C3-C4 -132°; O1-C2-C6-O7 -58°; C2-C6-O7-H18 49°; C2-C6-C8-C9 -64°; hydrogen bond O7-H···O1 2.24 Å	0.69
4	H12-O1-C2-C3 -37°; O1-C2-C3-C4 -34°; O1-C2-C6-O7 177°; C2-C6-O7-H18 176°; C2-C6-C8-C9 178°; hydrogen bond O1-H···O5 2.11 Å	1.07

## O[C@@H](CC1CC1)[C@H](O)c1ccccc1

conformer	shape	energy above the lowest (kcal/mol)
1	H15-O1-C2-C3 -177°; O1-C2-C3-C4 -65°; C2-C3-C4-C5 -84°; O1-C2-C7-O8 55°; C2-C7-O8-H25 -168°	0.00
2	H15-O1-C2-C3 177°; O1-C2-C3-C4 60°; C2-C3-C4-C5 160°; O1-C2-C7-O8 -180°; C2-C7-O8-H25 -173°	0.31
3	H15-O1-C2-C3 -176°; O1-C2-C3-C4 -69°; C2-C3-C4-C5 85°; O1-C2-C7-O8 55°; C2-C7-O8-H25 -167°	0.64
4	H15-O1-C2-C3 -19°; O1-C2-C3-C4 54°; C2-C3-C4-C5 -87°; O1-C2-C7-O8 -53°; C2-C7-O8-H25 52°; hydrogen bond O8-H···O1 2.26 Å	1.02
5	H15-O1-C2-C3 164°; O1-C2-C3-C4 -68°; C2-C3-C4-C5 86°; O1-C2-C7-O8 -57°; C2-C7-O8-H25 42°; hydrogen bond O8-H···O1 2.24 Å	1.28

## O[C@@H](CC1CC1)[C@H](O)c1cccs1

conformer	shape	energy above the lowest (kcal/mol)
1	H14-O1-C2-C3 -177°; O1-C2-C3-C4 -172°; C2-C3-C4-C5 -94°; O1-C2-C7-O8 59°; C2-C7-O8-H24 -163°	0.00
2	H14-O1-C2-C3 -177°; O1-C2-C3-C4 -70°; C2-C3-C4-C5 157°; O1-C2-C7-O8 57°; C2-C7-O8-H24 -163°	0.77
3	H14-O1-C2-C3 -179°; O1-C2-C3-C4 61°; C2-C3-C4-C5 160°; O1-C2-C7-O8 -180°; C2-C7-O8-H24 -172°	0.96
4	H14-O1-C2-C3 -53°; O1-C2-C3-C4 -64°; C2-C3-C4-C5 -86°; O1-C2-C7-O8 52°; C2-C7-O8-H24 -34°; hydrogen bond O8-H···O1 2.16 Å	1.16
5	H14-O1-C2-C3 -45°; O1-C2-C3-C4 -169°; C2-C3-C4-C5 -100°; O1-C2-C7-O8 56°; C2-C7-O8-H24 -43°; hydrogen bond O8-H···O1 2.23 Å	1.59